Calculated geometry of NC(=O)C(=O)c1ccccc1NS(=O)(=O)C1CCCCC1, C14H18N2O4S (gas phase, Å, at the energy minimum)

39
NC(=O)C(=O)c1ccccc1NS(=O)(=O)C1CCCCC1 C14H18N2O4S
H 1.3055 -3.8157 1.2259
H -2.4948 4.9677 2.3549
N -2.0540 4.1273 2.0279
S 1.7289 -0.9270 0.3295
H -1.8307 -1.7002 -0.1629
C 0.9945 1.4644 -0.7293
H 2.1666 0.3461 -2.1308
H -0.8781 -4.5280 2.1652
C 0.2738 -1.6971 -0.3727
O -1.0214 5.2446 0.3416
C 0.1501 2.5928 -0.5517
C 1.1351 1.9628 -3.0881
C -0.8427 -3.8829 1.2870
C -0.9757 -1.4981 0.4886
H 1.5316 1.7190 -4.0638
H -1.6625 -4.1925 0.6304
H 0.6122 -5.1017 0.2507
C 0.4819 -4.0622 0.5535
H 0.8821 0.9412 1.2331
C -0.1825 3.3729 -1.6742
H 1.4960 -3.2718 -1.1996
H -1.9692 3.3358 2.6401
O 1.8800 -1.2797 1.7043
N 1.3452 0.6776 0.3684
H 0.1613 -1.1504 -1.3132
C 0.5414 -3.1729 -0.6845
C -1.0422 -2.4284 1.6980
H -1.0624 -0.4545 0.7980
C -1.1940 4.2347 0.9934
H -0.8125 4.2349 -1.5353
H -0.2376 -3.4871 -1.3850
C 0.2919 3.0597 -2.9322
O -0.3244 2.1856 1.7453
C 1.4907 1.1770 -2.0055
H -2.0088 -2.3008 2.1870
H -0.2731 -2.1482 2.4171
H 0.0195 3.6694 -3.7804
C -0.4224 2.9133 0.7612
O 2.8009 -1.1278 -0.5920

Rotational constants (GHz): 0.482, 0.190, 0.158